Geometry, calculated (gas phase, Å, at the energy minimum)

23
C9H9F3S2
C 1.055 0.817 1.378
C 2.641 -0.090 -0.152
H -0.967 -1.502 2.675
C -0.900 -0.535 2.173
C -2.037 0.126 -2.283
H 0.331 -2.405 0.639
F -3.070 0.824 -2.818
H 2.734 1.917 0.568
F 3.739 0.057 -0.909
S -2.271 1.311 0.203
H -1.001 0.251 2.919
C 0.858 -1.460 0.636
H -0.356 0.487 -1.017
C 0.374 -0.398 1.403
C -1.292 0.971 -1.284
H 2.380 -2.128 -0.746
H -1.081 1.941 -1.735
H 0.685 1.647 1.964
C 2.196 0.981 0.598
C 1.995 -1.316 -0.147
S -2.387 -0.505 1.107
F -1.197 -0.190 -3.308
H -2.428 -0.800 -1.865
SMILES: Fc1ccc(CSSCC(F)F)cc1